Heats of reaction (calculated, gas phase, 298.15 K, machine-learned potential, ±0.03 eV):

{"reaction": "CN(C)C=CC=CC(C)(C)C + C=CC=C -> CN(C)C=CC1CC=CCC1C(C)(C)C", "delta_h_ev": -1.287}
{"reaction": "CN(C)C=CC=CC(C)(C)C + Cl -> CN(C)C(Cl)CC=CC(C)(C)C", "delta_h_ev": -0.511}
{"reaction": "CN(C)C=CC=CC(C)(C)C + O -> CN(C)C(O)CC=CC(C)(C)C", "delta_h_ev": -0.238}
{"reaction": "CN(C)C=CC=CC(C)(C)C + BrBr -> CN(C)C=CC(Br)C(Br)C(C)(C)C", "delta_h_ev": -0.949}
{"reaction": "CN(C)C=CC=CC(C)(C)C + O -> CN(C)C=CC(O)CC(C)(C)C", "delta_h_ev": -0.208}
{"reaction": "CN(C)C=CC=CC(C)(C)C + C -> C=CC(C)(C)C + CC=CN(C)C", "delta_h_ev": 0.430}
{"reaction": "CN(C)C=CC=CC(C)(C)C + C=CC=C -> CN(C)C1CC=CCC1C=CC(C)(C)C", "delta_h_ev": -1.285}
{"reaction": "CN(C)C=CC=CC(C)(C)C + Br -> CN(C)CC(Br)C=CC(C)(C)C", "delta_h_ev": -0.322}
{"reaction": "COC(=O)C=CC=CC1CCC1 + Cl -> COC(=O)CC(Cl)C=CC1CCC1", "delta_h_ev": -0.366}
{"reaction": "COC(=O)C=CC=CC1CCC1 + C -> C=CC1CCC1 + CC=CC(=O)OC", "delta_h_ev": 0.399}
{"reaction": "COC(=O)C=CC=CC1CCC1 + O -> COC(=O)C(O)CC=CC1CCC1", "delta_h_ev": -0.118}
{"reaction": "COC(=O)C=CC=CC1CCC1 + [H][H] -> CCC(C)C=CC=CC(=O)OC", "delta_h_ev": -1.525}
{"reaction": "COC(=O)C=CC=CC1CCC1 + C -> CC=CC=CC1CCC1 + COC=O", "delta_h_ev": 0.461}
{"reaction": "COC(=O)C=CC=CC1CCC1 + C=CC=C -> COC(=O)C1CC=CCC1C=CC1CCC1", "delta_h_ev": -1.485}
{"reaction": "COC(=O)C=CC=CC1CCC1 + [H][H] -> COC(=O)C=CCCC1CCC1", "delta_h_ev": -1.013}
{"reaction": "COC(=O)C=CC=CC1CCC1 + ClCl -> O=C(C=CC=CC1CCC1)OCCl + Cl", "delta_h_ev": -1.167}
{"reaction": "COC(=O)C=CC=CC1CO1 + C=C -> COC(=O)C1C=CC(C2CO2)CC1", "delta_h_ev": -1.587}
{"reaction": "COC(=O)C=CC=CC1CO1 + Br -> COC(=O)CC(Br)C=CC1CO1", "delta_h_ev": -0.422}
{"reaction": "COC(=O)C=CC=CC1CO1 + BrBr -> COC(=O)C=CC(Br)C(Br)C1CO1", "delta_h_ev": -0.932}
{"reaction": "COC(=O)C=CC=CC1CO1 + O -> CO + O=C(O)C=CC=CC1CO1", "delta_h_ev": 0.218}
{"reaction": "COC(=O)C=CC=CC1CO1 + C=CC=C -> COC(=O)C=CC1CC=CCC1C1CO1", "delta_h_ev": -1.496}
{"reaction": "COC(=O)C=CC=CC1CO1 + [H][H] -> COC(=O)C=CCCC1CO1", "delta_h_ev": -1.038}
{"reaction": "COC(=O)C=CC=CC1CO1 + O -> COC(=O)C=CC=CC(O)CO", "delta_h_ev": -0.930}
{"reaction": "COC(=O)C=CC=CC1CO1 + ClCl -> COC(=O)C=CC=CC1OC1Cl + Cl", "delta_h_ev": -1.320}
{"reaction": "COC=CC=CC=O + O -> COC=CCC(O)C=O", "delta_h_ev": -0.105}
{"reaction": "COC=CC=CC=O + BrBr -> COC(Br)C(Br)C=CC=O", "delta_h_ev": -0.855}
{"reaction": "COC=CC=CC=O + Cl -> COC=CCC(Cl)C=O", "delta_h_ev": -0.176}
{"reaction": "COC=CC=CC=O + CO -> COC=CC=CC(O)OC", "delta_h_ev": -0.269}
{"reaction": "COC=CC=CC=O + C=C -> COC1C=CC(C=O)CC1", "delta_h_ev": -1.342}
{"reaction": "COC=CC=CC=O + C#N -> COC=CC=CC(O)C#N", "delta_h_ev": -0.300}
{"reaction": "COC=CC=CC=O + BrBr -> COC=CC(Br)C(Br)C=O", "delta_h_ev": -0.717}
{"reaction": "COC=CC=CC=O + C=CC=C -> COC=CC1CC=CCC1C=O", "delta_h_ev": -1.296}
{"reaction": "COC=CC=CN + ClCl -> NC=CC=COCCl + Cl", "delta_h_ev": -1.319}
{"reaction": "COC=CC=CN + O -> COC=CCC(N)O", "delta_h_ev": -0.340}
{"reaction": "COC=CC=CN + Cl -> COC=CCC(N)Cl", "delta_h_ev": -0.539}
{"reaction": "COC=CC=CN + Br -> COC=CC(Br)CN", "delta_h_ev": -0.459}
{"reaction": "COC=CC=CN + C=CC=C -> COC=CC1CC=CCC1N", "delta_h_ev": -1.372}
{"reaction": "COC=CC=CN + [H][H] -> COCCC=CN", "delta_h_ev": -1.004}
{"reaction": "COC=CC=CN + C=CC=C -> COC1CC=CCC1C=CN", "delta_h_ev": -1.516}
{"reaction": "COC=CC=CN + Cl -> COC(Cl)CC=CN", "delta_h_ev": -0.580}
{"reaction": "COC=CC=COC(C)=O + BrBr -> COC(Br)C(Br)C=COC(C)=O", "delta_h_ev": -1.019}
{"reaction": "COC=CC=COC(C)=O + C=C -> COC1C=CC(OC(C)=O)CC1", "delta_h_ev": -1.614}
{"reaction": "COC=CC=COC(C)=O + [H][H] -> COCCC=COC(C)=O", "delta_h_ev": -0.912}
{"reaction": "COC=CC=COC(C)=O + O -> COC=CC(O)COC(C)=O", "delta_h_ev": -0.277}
{"reaction": "COC=CC=COC(C)=O + Cl -> COC=CC(Cl)COC(C)=O", "delta_h_ev": -0.425}
{"reaction": "COC=CC=COC(C)=O + Br -> COCC(Br)C=COC(C)=O", "delta_h_ev": -0.336}
{"reaction": "COC=CC=COC(C)=O + Br -> COC=CCC(Br)OC(C)=O", "delta_h_ev": -0.527}
{"reaction": "COC=CC=COC(C)=O + [H][H] -> COC=CCCOC(C)=O", "delta_h_ev": -1.051}
{"reaction": "COC=CC=C[SiH3] + BrBr -> COC(Br)C(Br)C=C[SiH3]", "delta_h_ev": -1.011}
{"reaction": "COC=CC=C[SiH3] + [H][H] -> COC=CCC[SiH3]", "delta_h_ev": -0.983}
{"reaction": "COC=CC=C[SiH3] + O -> COC=CCC(O)[SiH3]", "delta_h_ev": -0.014}
{"reaction": "COC=CC=C[SiH3] + C -> C=C[SiH3] + CC=COC", "delta_h_ev": 0.470}
{"reaction": "COC=CC=C[SiH3] + O -> COCC(O)C=C[SiH3]", "delta_h_ev": -0.127}
{"reaction": "COC=CC=C[SiH3] + C=CC=C -> COC=CC1CC=CCC1[SiH3]", "delta_h_ev": -1.412}
{"reaction": "COC=CC=C[SiH3] + C=CC=C -> COC1CC=CCC1C=C[SiH3]", "delta_h_ev": -1.402}
{"reaction": "COC=CC=C[SiH3] + Br -> COC=CC(Br)C[SiH3]", "delta_h_ev": -0.524}
{"reaction": "COC=CC=Cc1ccc([N+](=O)[O-])cc1 + C=C -> COC1C=CC(c2ccc([N+](=O)[O-])cc2)CC1", "delta_h_ev": -1.421}
{"reaction": "COC=CC=Cc1ccc([N+](=O)[O-])cc1 + ClCl -> COC=CC=Cc1ccc([N+](=O)[O-])c(Cl)c1 + Cl", "delta_h_ev": -0.963}
{"reaction": "COC=CC=Cc1ccc([N+](=O)[O-])cc1 + Br -> COC(Br)CC=Cc1ccc([N+](=O)[O-])cc1", "delta_h_ev": -0.536}
{"reaction": "COC=CC=Cc1ccc([N+](=O)[O-])cc1 + O -> COC=CC(O)Cc1ccc([N+](=O)[O-])cc1", "delta_h_ev": -0.149}
{"reaction": "COC=CC=Cc1ccc([N+](=O)[O-])cc1 + ClCl -> O=[N+]([O-])c1ccc(C=CC=COCCl)cc1 + Cl", "delta_h_ev": -1.264}
{"reaction": "COC=CC=Cc1ccc([N+](=O)[O-])cc1 + [H][H] -> COCCC=Cc1ccc([N+](=O)[O-])cc1", "delta_h_ev": -0.882}
{"reaction": "COC=CC=Cc1ccc([N+](=O)[O-])cc1 + Cl -> COC=CC(Cl)Cc1ccc([N+](=O)[O-])cc1", "delta_h_ev": -0.329}
{"reaction": "COC=CC=Cc1ccc([N+](=O)[O-])cc1 + BrBr -> COC=CC(Br)C(Br)c1ccc([N+](=O)[O-])cc1", "delta_h_ev": -0.880}